Geometry and vibrations (computed, gas phase, Å, at the energy minimum)

**c1nc(SC[C@@H]2CCCCS2)nc2c1CCCC2, C14H20N2S2**

38
C14H20N2S2
H 3.066 0.967 -3.701
H 2.638 -1.184 -2.531
C 1.876 -0.752 -3.182
H -2.081 -0.335 5.205
C -0.382 0.351 2.720
N -0.517 1.143 0.459
C 0.835 -0.034 -2.329
H 0.567 -1.662 4.485
H -2.995 -1.608 3.322
C -1.497 -1.190 4.851
S -2.298 0.097 -1.266
C -1.481 0.242 0.285
S 0.300 1.783 -4.341
H 0.808 1.904 1.832
H 3.281 -0.411 -4.777
H 1.300 0.777 -1.764
C -0.016 -0.835 4.899
H 0.414 -0.736 -1.605
H -0.774 -0.260 -3.735
C 0.240 0.430 4.090
H -0.938 2.005 -1.685
C 2.539 0.157 -4.210
C -1.913 -1.540 3.427
C 1.530 0.755 -5.177
H -1.720 -2.025 5.514
H -1.516 -2.523 3.155
H 1.013 -0.034 -5.728
H 2.012 1.408 -5.903
H -0.183 1.285 4.625
C -1.402 -0.556 2.414
C 0.017 1.178 1.680
H -2.117 1.695 -2.973
C -1.374 1.236 -2.321
H 1.310 0.622 3.993
H 1.398 -1.589 -3.701
C -0.305 0.542 -3.156
H 0.315 -0.690 5.927
N -1.949 -0.612 1.197

Vibrational wavenumbers, cm⁻¹: 21, 37, 39, 77, 96, 112, 145, 173, 194, 210, 224, 288, 318, 326, 335, 352, 371, 396, 425, 427, 438, 466, 504, 520, 578, 627, 667, 690, 708, 746, 758, 777, 806, 837, 845, 870, 876, 898, 899, 913, 940, 964, 977, 986, 1004, 1036, 1078, 1086, 1091, 1107, 1108, 1136, 1159, 1167, 1182, 1185, 1204, 1228, 1249, 1253, 1272, 1276, 1285, 1288, 1294, 1306, 1330, 1333, 1350, 1374, 1380, 1381, 1389, 1393, 1399, 1406, 1454, 1459, 1470, 1473, 1476, 1486, 1487, 1498, 1498, 1507, 1585, 1626, 3016, 3021, 3022, 3027, 3028, 3029, 3031, 3036, 3036, 3064, 3072, 3075, 3078, 3084, 3091, 3091, 3099, 3104, 3130, 3151
Zero-point energy: 202.8 kcal/mol
Entropy at 298.15 K (vibrations below 60 cm^-1 counted as 60): 548.9 J/(mol K)
Rotational constants (GHz): 0.842, 0.150, 0.140

**c1nc2c(/N=N/C3CCNCC3)cc3c(c2[nH]1)CCCC3, C16H21N5**

42
C16H21N5
H -2.004 4.597 1.154
C 1.113 -3.740 -0.610
C -2.830 1.196 1.873
N 0.626 -1.374 -0.840
H 1.552 -5.845 -0.730
N 1.310 -0.443 -0.374
H -4.585 2.218 2.593
C 1.140 -2.629 -2.851
C 1.100 1.893 0.255
H -0.977 4.538 2.574
H 1.591 -4.004 -4.445
H 0.035 -3.906 -0.652
H 1.403 -3.637 0.437
H 1.450 -1.736 -3.394
N 2.326 2.364 -0.190
C -1.664 3.944 1.965
H 0.063 -2.749 -2.978
C 1.829 -4.924 -1.242
C 1.449 -2.461 -1.368
N 1.439 -5.033 -2.643
C 1.852 -3.856 -3.398
C 0.534 0.613 0.186
H -2.517 3.093 3.748
C -0.734 0.437 0.716
H 2.505 -2.209 -1.230
H 3.113 4.323 -0.095
H 2.940 -3.693 -3.345
C -2.864 3.512 2.800
H -3.481 4.379 3.036
N 1.158 4.042 0.722
H -1.171 -0.552 0.676
H -2.711 0.704 2.844
C -3.668 2.455 2.055
H 1.852 -5.861 -3.049
C -1.463 1.489 1.302
H -3.343 0.483 1.227
H -3.959 2.847 1.076
H 0.940 4.975 1.017
C -0.927 2.773 1.369
C 2.312 3.633 0.108
C 0.351 2.929 0.828
H 2.916 -4.789 -1.126

Vibrational wavenumbers, cm⁻¹: 15, 36, 43, 68, 89, 111, 129, 186, 194, 237, 242, 253, 257, 292, 315, 367, 384, 404, 413, 419, 446, 475, 478, 492, 523, 542, 582, 618, 628, 641, 664, 708, 764, 792, 807, 831, 835, 856, 868, 877, 894, 908, 925, 929, 932, 945, 976, 984, 1005, 1015, 1064, 1087, 1093, 1100, 1106, 1114, 1125, 1134, 1160, 1169, 1181, 1181, 1195, 1227, 1229, 1242, 1278, 1282, 1296, 1302, 1303, 1330, 1336, 1338, 1355, 1365, 1374, 1378, 1389, 1390, 1395, 1397, 1423, 1429, 1433, 1478, 1480, 1487, 1488, 1494, 1496, 1506, 1506, 1515, 1530, 1548, 1567, 1638, 1666, 2936, 2937, 3002, 3015, 3024, 3025, 3030, 3044, 3044, 3048, 3074, 3085, 3086, 3086, 3088, 3097, 3102, 3190, 3252, 3537, 3680
Zero-point energy: 226.4 kcal/mol
Entropy at 298.15 K (vibrations below 60 cm^-1 counted as 60): 563.3 J/(mol K)
Rotational constants (GHz): 0.611, 0.140, 0.119

**c1nc2c(/N=N/c3nn[nH]n3)cncc2[nH]1, C7H5N9**

21
C7H5N9
H -3.908 4.410 1.640
N -2.274 3.180 1.665
C 2.897 -1.490 0.191
C 0.528 -0.047 0.034
N -3.361 3.719 1.155
C 1.684 0.408 0.664
N -0.660 0.711 -0.077
C 1.798 -2.014 -0.478
N -3.685 3.287 -0.055
H 2.203 -3.958 -1.274
N -0.780 1.565 0.832
N -2.776 2.410 -0.374
C 0.274 -3.137 -1.592
H 1.682 1.392 1.111
C -1.930 2.355 0.685
N 2.833 -0.282 0.744
N -0.348 -2.031 -1.279
C 0.592 -1.303 -0.579
N 1.563 -3.197 -1.145
H 3.830 -2.030 0.286
H -0.162 -3.947 -2.153

Vibrational wavenumbers, cm⁻¹: 16, 61, 66, 108, 185, 218, 240, 254, 277, 391, 443, 458, 515, 565, 581, 595, 621, 650, 653, 701, 735, 773, 798, 870, 890, 897, 911, 943, 957, 1030, 1061, 1086, 1106, 1108, 1163, 1217, 1232, 1268, 1280, 1289, 1315, 1350, 1369, 1415, 1458, 1464, 1505, 1522, 1525, 1535, 1626, 1656, 3174, 3206, 3255, 3661, 3680
Zero-point energy: 90.0 kcal/mol
Entropy at 298.15 K (vibrations below 60 cm^-1 counted as 60): 454.9 J/(mol K)
Rotational constants (GHz): 1.503, 0.262, 0.226

**c1nc2c(S[C@@H]3CCNCNC3)c(NCc3ccon3)ccc2[nH]1, C16H20N6OS**

44
C16H20N6OS
C -1.214 -0.321 -2.404
C -0.009 0.610 -2.518
C 1.336 -0.104 -2.765
N -2.397 1.135 4.268
C -0.463 0.191 1.105
H -0.840 -1.174 -4.373
C -1.916 2.815 2.834
H 4.182 -0.885 2.240
N 1.515 -1.418 -2.175
H -2.118 0.281 -2.521
H 1.452 -0.235 -3.844
H -0.167 1.302 -3.350
C -1.697 3.233 4.101
H 1.274 -1.436 -1.194
N -0.507 -2.676 -2.982
C 1.856 0.465 0.533
H -2.894 -0.487 2.419
N -1.817 0.404 0.848
H 1.520 -1.489 3.334
H 1.308 -2.442 -3.934
C 0.506 0.729 0.242
C -1.234 -1.487 -3.402
H 2.139 0.551 -2.431
H -0.835 -0.998 2.866
O -1.977 2.258 4.978
C -0.074 -0.600 2.210
H -3.720 0.767 1.523
H -1.352 4.159 4.525
N 3.584 -0.389 1.605
H 1.330 -3.452 -2.492
S 0.059 1.781 -1.106
H 5.024 0.473 0.286
C 1.252 -0.878 2.484
H -1.257 -0.743 -1.398
C 2.205 -0.336 1.630
N 2.993 0.888 -0.134
H -0.862 -2.981 -2.084
C -2.366 1.476 3.006
H -1.768 3.358 1.918
C 0.937 -2.526 -2.911
H -1.940 1.121 0.145
H -2.271 -1.781 -3.568
C -2.758 0.486 1.949
C 3.982 0.356 0.534

Vibrational wavenumbers, cm⁻¹: 15, 22, 29, 36, 50, 67, 86, 108, 148, 172, 186, 205, 220, 243, 268, 281, 304, 312, 347, 355, 373, 406, 417, 430, 464, 472, 483, 523, 565, 572, 596, 607, 629, 640, 646, 650, 681, 702, 723, 751, 757, 782, 787, 791, 810, 820, 875, 886, 891, 906, 907, 910, 933, 942, 961, 966, 986, 988, 1009, 1018, 1028, 1066, 1076, 1080, 1110, 1148, 1150, 1155, 1171, 1172, 1190, 1199, 1207, 1251, 1257, 1273, 1278, 1299, 1318, 1319, 1330, 1336, 1364, 1370, 1381, 1382, 1385, 1400, 1407, 1412, 1455, 1465, 1476, 1478, 1482, 1486, 1488, 1498, 1499, 1503, 1516, 1532, 1556, 1610, 1629, 1661, 3022, 3027, 3032, 3037, 3041, 3065, 3076, 3081, 3098, 3100, 3109, 3194, 3212, 3254, 3266, 3286, 3513, 3522, 3547, 3679
Zero-point energy: 226.9 kcal/mol
Entropy at 298.15 K (vibrations below 60 cm^-1 counted as 60): 622.9 J/(mol K)
Rotational constants (GHz): 0.345, 0.162, 0.135

**c1nc2c([nH]1)[C@@H]1CC[C@H]1CC2, C9H12N2**

23
C9H12N2
H -1.740 0.187 -0.156
C -0.789 0.481 0.302
H -0.039 2.924 -1.291
H 0.315 -2.821 0.639
H -0.936 -2.159 -0.410
H 2.073 -1.678 -0.473
C 0.985 -0.068 -1.328
H -2.208 -0.861 1.948
C -1.222 -0.447 2.159
C 0.174 0.873 -0.749
H 1.699 2.493 -3.084
N 1.709 0.493 -2.360
H -0.293 1.543 2.165
C 1.327 1.747 -2.403
C 1.087 -1.511 -0.913
C -1.142 1.043 1.700
N 0.386 2.031 -1.458
H -0.932 -0.687 3.179
H 1.035 -2.145 -1.798
C -0.216 -0.739 1.024
H -2.033 1.660 1.792
C -0.004 -1.923 0.109
H 0.763 -0.433 1.408

Vibrational wavenumbers, cm⁻¹: 105, 153, 248, 261, 285, 352, 422, 442, 492, 495, 558, 661, 672, 710, 735, 808, 815, 876, 886, 938, 953, 970, 974, 986, 1035, 1056, 1111, 1119, 1158, 1171, 1183, 1201, 1228, 1234, 1256, 1264, 1274, 1287, 1304, 1331, 1359, 1382, 1408, 1431, 1484, 1490, 1491, 1504, 1509, 1519, 1623, 2996, 3010, 3030, 3035, 3062, 3067, 3081, 3090, 3124, 3135, 3260, 3682
Zero-point energy: 125.5 kcal/mol
Entropy at 298.15 K (vibrations below 60 cm^-1 counted as 60): 375.1 J/(mol K)
Rotational constants (GHz): 2.167, 0.984, 0.707

**c1nc2c([nH]1)[C@@H]1CCCC[C@H]1CC2, C11H16N2**

29
C11H16N2
H 2.685 -1.906 -0.193
H 1.593 2.588 -0.660
C 1.380 2.309 0.376
H -2.932 0.023 -0.457
N -0.004 -3.598 -0.178
C -1.080 1.961 -0.078
H -0.988 0.227 1.166
H -2.433 -2.463 -0.980
H -2.333 -2.006 0.708
C 1.561 0.802 0.527
H 1.990 -4.339 -0.120
H 2.100 2.841 1.001
C -0.894 0.459 0.096
H 1.437 0.511 1.574
C -1.934 -0.372 -0.655
C 1.304 -3.510 -0.163
H -0.160 3.810 0.566
H -0.989 2.212 -1.140
H -2.088 2.247 0.230
H 0.669 0.382 -1.363
H -0.215 2.557 1.793
N 1.732 -2.216 -0.208
C -0.446 -2.293 -0.233
C 0.530 0.061 -0.321
C -1.871 -1.855 -0.271
H 2.575 0.518 0.233
H -1.755 -0.265 -1.730
C 0.607 -1.424 -0.249
C -0.042 2.738 0.728

Vibrational wavenumbers, cm⁻¹: 79, 114, 179, 216, 238, 274, 323, 365, 376, 414, 431, 472, 494, 525, 529, 664, 675, 705, 771, 812, 819, 852, 863, 882, 903, 951, 958, 969, 991, 1021, 1067, 1076, 1098, 1112, 1118, 1124, 1140, 1182, 1202, 1207, 1249, 1252, 1273, 1280, 1288, 1319, 1324, 1334, 1364, 1369, 1377, 1382, 1386, 1395, 1398, 1408, 1482, 1486, 1490, 1491, 1494, 1500, 1506, 1525, 1646, 2966, 2985, 3012, 3015, 3020, 3021, 3024, 3028, 3060, 3066, 3073, 3076, 3081, 3085, 3258, 3677
Zero-point energy: 162.5 kcal/mol
Entropy at 298.15 K (vibrations below 60 cm^-1 counted as 60): 413.3 J/(mol K)
Rotational constants (GHz): 1.585, 0.625, 0.468